Calculated positions (Å) and forces (eV/Å, ±0.009), one bond to hydrogen stretched or pressed. Atoms in the order of the SMILES, hydrogens last

molecule,bond,relaxed length (Å),length (Å),"force on H, away from its neighbour (eV/Å)",energy above the relaxed shape (eV)
C=C(CO/C=C/c1ccccc1)C1CCC1,C11–H26,1.080,0.950,6.731,0.386

# C=C(CO/C=C/c1ccccc1)C1CCC1

{"atoms": ["C", "C", "C", "O", "C", "C", "C", "C", "C", "C", "C", "C", "C", "C", "C", "C", "H", "H", "H", "H", "H", "H", "H", "H", "H", "H", "H", "H", "H", "H", "H", "H", "H", "H"],
 "positions": [[3.369, -0.102, -1.852], [2.198, -0.597, -1.45], [1.252, 0.237, -0.643], [0.917, -0.485, 0.538], [-0.027, 0.074, 1.328], [-0.632, 1.259, 1.165], [-1.659, 1.766, 2.084], [-2.473, 0.921, 2.845], [-3.417, 1.441, 3.721], [-3.581, 2.818, 3.842], [-2.794, 3.669, 3.075], [-1.846, 3.146, 2.205], [1.713, -1.967, -1.792], [0.389, -2.108, -2.589], [1.009, -3.342, -3.279], [2.403, -2.804, -2.888], [3.682, 0.894, -1.569], [4.041, -0.678, -2.471], [1.702, 1.198, -0.38], [0.331, 0.425, -1.208], [-0.247, -0.571, 2.167], [-0.344, 1.914, 0.354], [-2.385, -0.152, 2.736], [-4.038, 0.769, 4.297], [-4.322, 3.22, 4.518], [-2.902, 4.61, 3.145], [-1.232, 3.815, 1.614], [1.628, -2.554, -0.876], [0.273, -1.282, -3.293], [-0.533, -2.237, -2.026], [0.772, -4.255, -2.734], [0.8, -3.492, -4.335], [2.802, -2.162, -3.673], [3.167, -3.516, -2.584]],
 "forces": [[-0.019, 0.013, 0.014], [0.012, -0.005, -0.01], [-0.009, 0.016, -0.002], [-0.023, 0.006, 0.005], [0.021, -0.007, -0.016], [-0.008, 0.012, 0.013], [0.041, 0.02, -0.05], [-0.009, -0.048, 0.021], [-0.023, 0.036, 0.02], [0.053, -0.156, -0.046], [0.732, -6.44, -0.476], [0.008, -0.119, 0.0], [-0.008, 0.015, -0.015], [-0.008, -0.005, 0.005], [-0.015, 0.005, -0.007], [0.017, 0.008, -0.009], [-0.001, -0.005, -0.002], [0.011, -0.005, -0.005], [-0.005, -0.014, -0.001], [0.021, -0.001, 0.006], [-0.003, -0.004, 0.007], [-0.004, -0.006, 0.003], [0.0, 0.028, 0.0], [0.003, -0.007, 0.0], [-0.015, 0.021, 0.017], [-0.766, 6.669, 0.493], [-0.014, -0.004, 0.012], [-0.003, -0.006, 0.001], [0.007, -0.01, 0.012], [0.007, 0.005, -0.01], [-0.001, -0.003, -0.001], [0.004, 0.002, 0.015], [-0.005, 0.0, 0.004], [0.004, -0.01, 0.004]]}